Vibrations of CO[C@H]1[C@H](C(C)=O)CC[C@@]2([C@H](C)CC(=O)O)[C@@H](F)C[C@H](C)[C@@]12Cl, C17H26ClFO4 (calculated, gas phase, harmonic)

Harmonic vibrations (cm^-1): 23, 37, 42, 55, 65, 82, 86, 109, 111, 128, 137, 161, 167, 182, 186, 198, 210, 227, 244, 253, 256, 271, 286, 302, 320, 336, 346, 366, 379, 415, 424, 447, 470, 482, 495, 523, 560, 584, 594, 607, 609, 641, 701, 713, 747, 786, 825, 848, 877, 896, 899, 910, 923, 945, 952, 969, 982, 994, 1011, 1012, 1038, 1049, 1074, 1080, 1109, 1115, 1121, 1136, 1144, 1152, 1154, 1172, 1186, 1190, 1194, 1201, 1209, 1228, 1240, 1250, 1266, 1284, 1300, 1311, 1320, 1335, 1348, 1354, 1362, 1376, 1378, 1381, 1386, 1390, 1394, 1409, 1413, 1418, 1419, 1427, 1472, 1478, 1481, 1484, 1484, 1496, 1499, 1502, 1506, 1513, 1515, 1520, 1523, 1771, 1816, 3025, 3038, 3042, 3043, 3045, 3047, 3056, 3064, 3067, 3069, 3080, 3088, 3093, 3098, 3107, 3107, 3111, 3116, 3120, 3123, 3134, 3140, 3158, 3158, 3163, 3772
Zero-point energy: 1094 kJ/mol
Entropy at 298.15 K (vibrations below 60 cm^-1 counted as 60): 685.5 J/(mol K)
Rotational constants (GHz): 0.280, 0.219, 0.181